**Bond dissociation enthalpies (computed, isolated molecules, 298.15 K, some bonds left out, ±0.6 kcal/mol)**

CC(N)CC(C)c1ccnc(S)c1:

bond: radicals formed | bond dissociation enthalpy (kcal/mol)
- C-H: CC(N)CC(C)c1[c]cnc(S)c1 + [H] | 114.1
- C-H: CC(N)CC(C)c1[c]c(S)ncc1 + [H] | 112.7
- C-H: CC(N)CC(C)c1c[c]nc(S)c1 + [H] | 107.7
- C-H: [CH2]C(N)CC(C)c1ccnc(S)c1 + [H] | 102.2
- C-C: C[CH]CC(C)N + Sc1c[c]ccn1 | 102.0
- C-H: [CH2]C(CC(C)N)c1ccnc(S)c1 + [H] | 101.5
- C-H: CC(N)[CH]C(C)c1ccnc(S)c1 + [H] | 100.3
- N-H: CC([NH])CC(C)c1ccnc(S)c1 + [H] | 100.2
- C-H: C[C](N)CC(C)c1ccnc(S)c1 + [H] | 91.8
- C-H: C[C](CC(C)N)c1ccnc(S)c1 + [H] | 87.8
- C-N: C[CH]CC(C)c1ccnc(S)c1 + [NH2] | 86.6
- S-H: CC(N)CC(C)c1ccnc([S])c1 + [H] | 85.8
- C-S: CC(N)CC(C)c1c[c]ncc1 + [SH] | 85.2
- C-C: C[CH]N + [CH2]C(C)c1ccnc(S)c1 | 83.7
- C-C: [CH3] + CC(C[CH]N)c1ccnc(S)c1 | 83.2
- C-C: [CH2]C(C)N + C[CH]c1ccnc(S)c1 | 78.3
- C-C: CC(N)C[CH]c1ccnc(S)c1 + [CH3] | 77.5

CC(N)c1cnon1:

- C-H: CC(N)c1[c]non1 + [H] | 119.7
- C-C: C[CH]N + [c]1cnon1 | 104.9
- C-H: [CH2]C(N)c1cnon1 + [H] | 102.8
- N-H: CC([NH])c1cnon1 + [H] | 101.5
- C-H: C[C](N)c1cnon1 + [H] | 81.8
- C-C: [CH3] + N[CH]c1cnon1 | 74.8

CC(NC(=O)C1CCCCOC1)c1ncc2c(n1)SCOC2:

- N-H: CC([N]C(=O)C1CCCCOC1)c1ncc2c(n1)SCOC2 + [H] | 109.8
- C-H: CC(NC(=O)C1CCCCOC1)c1n[c]c2c(n1)SCOC2 + [H] | 106.1
- C-H: [CH2]C(NC(=O)C1CCCCOC1)c1ncc2c(n1)SCOC2 + [H] | 103.6
- C-N: CC([NH])c1ncc2c(n1)SCOC2 + O=[C]C1CCCCOC1 | 99.0
- C-C: C[CH]NC(=O)C1CCCCOC1 + [c]1ncc2c(n1)SCOC2 | 98.5
- C-H: CC(NC(=O)C1[CH]CCCOC1)c1ncc2c(n1)SCOC2 + [H] | 97.1
- C-H: CC(NC(=O)C1CC[CH]COC1)c1ncc2c(n1)SCOC2 + [H] | 96.7
- C-H: CC(NC(=O)C1C[CH]CCOC1)c1ncc2c(n1)SCOC2 + [H] | 96.4
- C-H: CC(NC(=O)C1[CH]OCCCC1)c1ncc2c(n1)SCOC2 + [H] | 95.5
- C-H: CC(NC(=O)C1CCC[CH]OC1)c1ncc2c(n1)SCOC2 + [H] | 93.8
- C-H: CC(NC(=O)C1CCCCOC1)c1ncc2c(n1)S[CH]OC2 + [H] | 92.5
- C-H: CC(NC(=O)[C]1CCCCOC1)c1ncc2c(n1)SCOC2 + [H] | 90.2
- C-N: C[CH]c1ncc2c(n1)SCOC2 + [NH]C(=O)C1CCCCOC1 | 87.2
- C-C: CC(N[C]=O)c1ncc2c(n1)SCOC2 + [CH]1CCCCOC1 | 84.6
- C-H: CC(NC(=O)C1CCCCOC1)c1ncc2c(n1)SCO[CH]2 + [H] | 82.2
- C-H: C[C](NC(=O)C1CCCCOC1)c1ncc2c(n1)SCOC2 + [H] | 80.5
- C-C: [CH3] + O=C(N[CH]c1ncc2c(n1)SCOC2)C1CCCCOC1 | 71.3

CC(NN)Oc1cnc2c(CN)cc(NN)cc2c1:

- C-H: CC(NN)Oc1cnc2c(CN)cc(NN)[c]c2c1 + [H] | 113.5
- C-H: CC(NN)Oc1cnc2c(CN)[c]c(NN)cc2c1 + [H] | 113.4
- C-H: CC(NN)Oc1[c]c2cc(NN)cc(CN)c2nc1 + [H] | 112.1
- C-H: CC(NN)Oc1[c]nc2c(CN)cc(NN)cc2c1 + [H] | 106.9
- C-H: [CH2]C(NN)Oc1cnc2c(CN)cc(NN)cc2c1 + [H] | 102.9
- C-O: CC([O])NN + NCc1cc(NN)cc2c[c]cnc12 | 101.8
- N-H: CC(NN)Oc1cnc2c(C[NH])cc(NN)cc2c1 + [H] | 100.6
- C-C: CC(NN)Oc1cnc2[c]cc(NN)cc2c1 + [CH2]N | 98.2
- C-H: C[C](NN)Oc1cnc2c(CN)cc(NN)cc2c1 + [H] | 97.0
- C-C: [CH3] + NCc1cc(NN)cc2cc(O[CH]NN)cnc12 | 89.2
- C-N: CC(NN)Oc1cnc2c(CN)c[c]cc2c1 + [NH]N | 85.3
- N-H: CC(N[NH])Oc1cnc2c(CN)cc(NN)cc2c1 + [H] | 82.6
- N-H: CC([N]N)Oc1cnc2c(CN)cc(NN)cc2c1 + [H] | 81.9
- N-H: CC(NN)Oc1cnc2c(CN)cc(N[NH])cc2c1 + [H] | 80.7
- N-H: CC(NN)Oc1cnc2c(CN)cc([N]N)cc2c1 + [H] | 77.5
- C-H: CC(NN)Oc1cnc2c([CH]N)cc(NN)cc2c1 + [H] | 76.0
- C-N: [CH2]c1cc(NN)cc2cc(OC(C)NN)cnc12 + [NH2] | 72.9
- C-N: C[CH]Oc1cnc2c(CN)cc(NN)cc2c1 + [NH]N | 70.0
- N-N: CC([NH])Oc1cnc2c(CN)cc(NN)cc2c1 + [NH2] | 67.8
- C-O: C[CH]NN + NCc1cc(NN)cc2cc([O])cnc12 | 65.1
- N-N: CC(NN)Oc1cnc2c(CN)cc([NH])cc2c1 + [NH2] | 54.0

CC(NO)NC1(C)SCCN1C#N:

- C-N: CC(NO)NC1(C)[N]CCS1 + [C]#N | 108.6
- C-H: [CH2]C1(NC(C)NO)SCCN1C#N + [H] | 103.1
- C-H: [CH2]C(NO)NC1(C)SCCN1C#N + [H] | 102.9
- N-H: CC([N]C1(C)SCCN1C#N)NO + [H] | 100.4
- C-H: CC(NO)NC1(C)SC[CH]N1C#N + [H] | 94.1
- C-H: C[C](NO)NC1(C)SCCN1C#N + [H] | 93.6
- C-H: CC(NO)NC1(C)S[CH]CN1C#N + [H] | 92.7
- C-C: [CH3] + CC1(N[CH]NO)SCCN1C#N | 84.2
- N-H: CC([N]O)NC1(C)SCCN1C#N + [H] | 83.5
- C-C: CC(NO)N[C]1SCCN1C#N + [CH3] | 83.1
- C-N: C[CH]NO + CC1([NH])SCCN1C#N | 82.7
- C-N: CC([NH])NO + C[C]1SCCN1C#N | 80.5
- O-H: CC(N[O])NC1(C)SCCN1C#N + [H] | 76.5
- C-N: C[CH]NC1(C)SCCN1C#N + [NH]O | 69.0
- N-O: CC([NH])NC1(C)SCCN1C#N + [OH] | 66.1